One bond to hydrogen stretched or pressed: calculated positions (Å) and forces (kJ/mol/Å, ±0.9); atoms in the order of the SMILES, hydrogens last

| molecule | bond | relaxed length (Å) | length (Å) | force on H, away from its neighbour (kJ/mol/Å) | energy above the relaxed shape (kJ/mol) |
| --- | --- | --- | --- | --- | --- |
| COc1ccc(CC(=C=O)CC#N)cc1 | C1–H16 | 1.085 | 0.998 | 370.8 | 14.9 |

COc1ccc(CC(=C=O)CC#N)cc1:

{"atoms": ["C", "O", "C", "C", "C", "C", "C", "C", "C", "O", "C", "C", "N", "C", "C", "H", "H", "H", "H", "H", "H", "H", "H", "H", "H", "H"],
 "positions": [[-1.022, -4.146, -1.029], [-0.12, -3.22, -1.602], [-0.22, -1.929, -1.191], [-1.131, -1.471, -0.247], [-1.142, -0.115, 0.093], [-0.263, 0.785, -0.492], [-0.254, 2.236, -0.085], [0.946, 2.56, 0.781], [1.784, 3.512, 0.44], [2.524, 4.352, 0.12], [1.18, 1.764, 2.039], [0.022, 1.852, 2.939], [-0.917, 1.918, 3.609], [0.652, 0.302, -1.434], [0.675, -1.034, -1.785], [-0.817, -5.026, -1.452], [-0.881, -4.219, 0.05], [-2.057, -3.871, -1.242], [-1.831, -2.14, 0.227], [-1.852, 0.235, 0.831], [-1.165, 2.462, 0.475], [-0.25, 2.879, -0.966], [2.064, 2.107, 2.572], [1.326, 0.71, 1.793], [1.355, 0.985, -1.894], [1.374, -1.413, -2.517]],
 "forces": [[-77.2, 306.1, 153.1], [2.2, 11.4, 0.2], [2.0, -1.9, -2.1], [-0.3, 2.3, -0.9], [2.3, -2.2, -2.3], [-0.5, -0.6, 1.9], [-0.9, 0.6, 0.9], [0.8, 1.3, -2.1], [-3.4, -3.6, 1.3], [2.2, 2.5, -0.6], [-2.0, 0.5, 2.2], [5.9, -0.4, -4.0], [-4.6, 0.0, 3.0], [-0.8, -2.9, 0.1], [-1.3, 1.5, 2.0], [76.9, -326.8, -157.4], [-2.9, 5.7, 1.9], [-0.7, 5.0, 3.8], [-0.4, -0.5, 0.8], [-0.6, 0.7, 0.9], [1.2, -0.2, -1.2], [-0.1, 0.7, -0.1], [0.9, 0.1, 0.4], [0.2, -0.6, -0.4], [0.4, 1.1, -0.6], [0.8, 0.0, -0.9]]}